Isomers, calculated (gas phase, 298.15 K, ±0.8 kJ/mol):

C5H9FO

isomer: relative enthalpy (kJ/mol)
- O[C@H]1CC[C@@H](F)C1: 0
- O[C@H]1CC[C@H](F)C1: 0

C8H16NO3P

- CP(C)CO[C@H]1CCC[C@H]1[N+](=O)[O-]: 1
- CP(C)CO[C@H]1CCC[C@@H]1[N+](=O)[O-]: 0